Computed reaction energies (gas phase, 298.15 K, ±3 kJ/mol)

reaction: reaction enthalpy (kJ/mol), Gibbs energy of reaction (kJ/mol)
- CC(=O)Nc1cccnc1C1CC1 + ClCl (chlorine) = CC(=O)Nc1c(Cl)ccnc1C1CC1 + Cl (hydrogen chloride): -117, -114
- CC(=O)Nc1cccnc1C=O + CN (methylamine) = CN=Cc1ncccc1NC(C)=O + O (water): -29, -23
- CC(=O)Nc1cccnc1Cc1ccccc1 + C (methane) = CC(=O)Nc1cccnc1C + Cc1ccccc1 (toluene): 18, 4
- CC(=O)Nc1cccnc1N(C)C + ClCl (chlorine) = CC(=O)Nc1cc(Cl)cnc1N(C)C + Cl (hydrogen chloride): -119, -117
- CC(=O)Nc1cccnc1NC(C)=O + O[N+](=O)[O-] (nitric acid) = CC(=O)Nc1cc([N+](=O)[O-])cnc1NC(C)=O + O (water): -116, -110
- CC(=O)Nc1ncccc1-c1ccccc1 + O[N+](=O)[O-] (nitric acid) = CC(=O)Nc1ncccc1-c1cccc([N+](=O)[O-])c1 + O (water): -128, -122
- CC(=O)Nc1ncccc1Br + C (methane) = CC (ethane) + O=CNc1ncccc1Br: 29, 24
- CC(=O)Nc1ncccc1C#N + C (methane) = CC (ethane) + N#Cc1cccnc1NC=O: 29, 25